**Bond strengths, calculated (isolated molecules, 298.15 K, from a machine-learned potential, ±0.5 kcal/mol)**

**CN(C)CC(=O)CN(C)C**

bond	radicals formed	bond dissociation enthalpy (kcal/mol)
C-N	C[N]C + [CH2]C(=O)CN(C)C	71.9
C-C	[CH2]N(C)C + CN(C)C[C]=O	72.9
C-N	[CH3] (methyl radical) + C[N]CC(=O)CN(C)C	78.4
C-H	CN(C)[CH]C(=O)CN(C)C + [H] (hydrogen atom)	78.8
C-H	[CH2]N(C)CC(=O)CN(C)C + [H] (hydrogen atom)	92.5

**CN(C)CC(=O)CN[N+](=O)[O-]**

bond	radicals formed	bond dissociation enthalpy (kcal/mol)
N-N	CN(C)CC(=O)C[NH] + O=[N+][O-]	51.0
C-N	C[N]C + [CH2]C(=O)CN[N+](=O)[O-]	74.3
C-H	CN(C)[CH]C(=O)CN[N+](=O)[O-] + [H] (hydrogen atom)	77.0
C-C	CN(C)C[C]=O + [CH2]N[N+](=O)[O-]	77.6
C-C	[CH2]N(C)C + O=[C]CN[N+](=O)[O-]	78.3
C-N	[CH3] (methyl radical) + C[N]CC(=O)CN[N+](=O)[O-]	79.3
C-N	[CH2]C(=O)CN(C)C + [NH][N+](=O)[O-]	85.4
C-H	CN(C)CC(=O)[CH]N[N+](=O)[O-] + [H] (hydrogen atom)	86.3
C-H	[CH2]N(C)CC(=O)CN[N+](=O)[O-] + [H] (hydrogen atom)	93.7
N-H	CN(C)CC(=O)C[N][N+](=O)[O-] + [H] (hydrogen atom)	98.6

**CN(C)CC(=O)CON=O**

bond	radicals formed	bond dissociation enthalpy (kcal/mol)
N-O	CN(C)CC(=O)C[O] + [N]=O	41.1
C-O	[CH2]C(=O)CN(C)C + [O]N=O	51.7
C-N	C[N]C + [CH2]C(=O)CON=O	73.2
C-H	CN(C)[CH]C(=O)CON=O + [H] (hydrogen atom)	76.3
C-C	[CH2]N(C)C + O=[C]CON=O	76.5
C-C	CN(C)C[C]=O + [CH2]ON=O	78.6
C-N	[CH3] (methyl radical) + C[N]CC(=O)CON=O	79.2
C-H	CN(C)CC(=O)[CH]ON=O + [H] (hydrogen atom)	88.4
C-H	[CH2]N(C)CC(=O)CON=O + [H] (hydrogen atom)	93.1

**CN(C)CC(=O)CS(C)(=O)=O**

bond	radicals formed	bond dissociation enthalpy (kcal/mol)
C-S	[CH2]C(=O)CN(C)C + C[S](=O)=O	65.6
C-S	CN(C)CC(=O)C[S](=O)=O + [CH3] (methyl radical)	72.9
C-N	C[N]C + [CH2]C(=O)CS(C)(=O)=O	73.8
C-H	CN(C)[CH]C(=O)CS(C)(=O)=O + [H] (hydrogen atom)	75.6
C-N	[CH3] (methyl radical) + C[N]CC(=O)CS(C)(=O)=O	78.8
C-C	[CH2]N(C)C + CS(=O)(=O)C[C]=O	79.2
C-C	CN(C)C[C]=O + [CH2]S(C)(=O)=O	85.3
C-H	[CH2]N(C)CC(=O)CS(C)(=O)=O + [H] (hydrogen atom)	93.8
C-H	CN(C)CC(=O)[CH]S(C)(=O)=O + [H] (hydrogen atom)	98.4
C-H	[CH2]S(=O)(=O)CC(=O)CN(C)C + [H] (hydrogen atom)	104.6

**CN(C)CC(=O)C[N+](=O)[O-]**

bond	radicals formed	bond dissociation enthalpy (kcal/mol)
C-N	[CH2]C(=O)CN(C)C + O=[N+][O-]	52.3
C-N	C[N]C + [CH2]C(=O)C[N+](=O)[O-]	74.0
C-H	CN(C)[CH]C(=O)C[N+](=O)[O-] + [H] (hydrogen atom)	76.2
C-C	[CH2]N(C)C + O=[C]C[N+](=O)[O-]	78.3
C-N	[CH3] (methyl radical) + C[N]CC(=O)C[N+](=O)[O-]	79.1
C-C	CN(C)C[C]=O + [CH2][N+](=O)[O-]	80.2
C-H	[CH2]N(C)CC(=O)C[N+](=O)[O-] + [H] (hydrogen atom)	92.7
C-H	CN(C)CC(=O)[CH][N+](=O)[O-] + [H] (hydrogen atom)	95.7

**COC(=O)CC(=O)CC(F)F**

bond	radicals formed	bond dissociation enthalpy (kcal/mol)
C-C	[CH2]C(=O)OC + O=[C]CC(F)F	79.9
C-C	COC(=O)C[C]=O + [CH2]C(F)F	85.7
C-C	CO[C]=O + [CH2]C(=O)CC(F)F	86.1
C-C	[CH2]C(=O)CC(=O)OC + F[CH]F	88.6
C-O	[CH3] (methyl radical) + [O]C(=O)CC(=O)CC(F)F	90.0
C-H	COC(=O)[CH]C(=O)CC(F)F + [H] (hydrogen atom)	92.7
C-H	COC(=O)CC(=O)[CH]C(F)F + [H] (hydrogen atom)	96.4
C-H	[CH2]OC(=O)CC(=O)CC(F)F + [H] (hydrogen atom)	100.0
C-O	C[O] (methoxy radical) + O=[C]CC(=O)CC(F)F	100.9
C-H	COC(=O)CC(=O)C[C](F)F + [H] (hydrogen atom)	101.7
C-F	COC(=O)CC(=O)C[CH]F + [F] (fluorine atom)	121.1

**COC(=O)CC(=O)CC(N)=O**

bond	radicals formed	bond dissociation enthalpy (kcal/mol)
C-C	[CH2]C(=O)OC + NC(=O)C[C]=O	79.7
C-C	[CH2]C(=O)CC(=O)OC + N[C]=O	82.0
C-C	COC(=O)C[C]=O + [CH2]C(N)=O	82.1
C-C	CO[C]=O + [CH2]C(=O)CC(N)=O	85.7
C-O	[CH3] (methyl radical) + NC(=O)CC(=O)CC([O])=O	89.5
C-H	COC(=O)CC(=O)[CH]C(N)=O + [H] (hydrogen atom)	91.4
C-H	COC(=O)[CH]C(=O)CC(N)=O + [H] (hydrogen atom)	92.8
C-N	COC(=O)CC(=O)C[C]=O + [NH2] (amino radical)	100.0
C-H	[CH2]OC(=O)CC(=O)CC(N)=O + [H] (hydrogen atom)	100.1
C-O	C[O] (methoxy radical) + NC(=O)CC(=O)C[C]=O	100.6
N-H	COC(=O)CC(=O)CC([NH])=O + [H] (hydrogen atom)	113.2

**COC(=O)CC(=O)CC=O**

bond	radicals formed	bond dissociation enthalpy (kcal/mol)
C-C	[CH2]C(=O)CC(=O)OC + [CH]=O (formyl radical)	77.0
C-C	COC(=O)C[C]=O + [CH2]C=O	77.2
C-C	[CH2]C(=O)OC + O=[C]CC=O	80.1
C-C	CO[C]=O + [CH2]C(=O)CC=O	86.9
C-O	[CH3] (methyl radical) + [O]C(=O)CC(=O)CC=O	89.4
C-H	COC(=O)CC(=O)C[C]=O + [H] (hydrogen atom)	89.4
C-H	COC(=O)CC(=O)[CH]C=O + [H] (hydrogen atom)	90.3
C-H	COC(=O)[CH]C(=O)CC=O + [H] (hydrogen atom)	92.0
C-H	[CH2]OC(=O)CC(=O)CC=O + [H] (hydrogen atom)	99.9
C-O	C[O] (methoxy radical) + O=[C]CC(=O)CC=O	100.6